**Interaction energies of ammonia, N and formamide, NC=O, N···H, computed (isolated molecules, molecules kept rigid in the shapes that they have in contact, zero with the same shapes far apart, ±0.004 eV)**

distance (Å): interaction energy (eV)
1.64: -0.170
1.84: -0.342
2.04: -0.381
2.24: -0.360
2.44: -0.316
2.74: -0.242
3.04: -0.179
3.54: -0.105
4.04: -0.062
5.04: -0.023
6.04: -0.009
8.04: -0.002